Conformers (computed, isolated molecules, atoms numbered as in the SMILES, hydrogens last, machine-learned potential, ±0.4 kJ/mol)

**CN(C)c1nccnc1COC(F)(F)F**

| conformer | shape | ΔE (kJ/mol) |
| --- | --- | --- |
| 1 | C1-N2-C4-N5 11°; N8-C9-C10-O11 85°; C9-C10-O11-C12 177°; C10-O11-C12-F13 178° | 0.0 |
| 2 | C1-N2-C4-N5 11°; N8-C9-C10-O11 95°; C9-C10-O11-C12 -70°; C10-O11-C12-F13 -49° | 4.5 |
| 3 | C1-N2-C4-N5 118°; N8-C9-C10-O11 42°; C9-C10-O11-C12 86°; C10-O11-C12-F13 -176° | 7.8 |
| 4 | C1-N2-C4-N5 109°; N8-C9-C10-O11 -44°; C9-C10-O11-C12 -84°; C10-O11-C12-F13 -61° | 12.0 |

**CC[C@@H](CO[C@@H]1CN[C@@H]2C[C@@H]21)Nc1cnncn1**

| conformer | shape | ΔE (kJ/mol) |
| --- | --- | --- |
| 1 | C1-C2-C3-C4 55°; C2-C3-C4-O5 57°; C3-C4-O5-C6 -179°; C4-O5-C6-C7 -175°; C2-C3-N12-C13 159° | 0.0 |
| 2 | C1-C2-C3-C4 62°; C2-C3-C4-O5 63°; C3-C4-O5-C6 -178°; C4-O5-C6-C7 -177°; C2-C3-N12-C13 71° | 3.3 |
| 3 | C1-C2-C3-C4 -59°; C2-C3-C4-O5 -176°; C3-C4-O5-C6 -169°; C4-O5-C6-C7 -173°; C2-C3-N12-C13 79° | 5.3 |
| 4 | C1-C2-C3-C4 -61°; C2-C3-C4-O5 -179°; C3-C4-O5-C6 -177°; C4-O5-C6-C7 -177°; C2-C3-N12-C13 79° | 7.7 |
| 5 | C1-C2-C3-C4 172°; C2-C3-C4-O5 62°; C3-C4-O5-C6 175°; C4-O5-C6-C7 75°; C2-C3-N12-C13 154° | 10.8 |

**CN[C@@H]1C[N@@]1CN[C@@H]1C[C@@H](N)[C@@H](N(C)C)SC[C@@H]2SC[C@H]21**

| conformer | shape | ΔE (kJ/mol) |
| --- | --- | --- |
| 1 | C1-N2-C3-C4 24°; C4-N5-C6-N7 152°; N5-C6-N7-C8 69°; C6-N7-C8-C9 -70°; C9-C10-N11-H36 -49° | 0.0 |
| 2 | C1-N2-C3-C4 154°; C4-N5-C6-N7 -85°; N5-C6-N7-C8 -90°; C6-N7-C8-C9 -168°; C9-C10-N11-H36 168° | 2.8 |
| 3 | C1-N2-C3-C4 154°; C4-N5-C6-N7 157°; N5-C6-N7-C8 53°; C6-N7-C8-C9 -179°; C9-C10-N11-H36 -50° | 6.3 |
| 4 | C1-N2-C3-C4 -79°; C4-N5-C6-N7 -86°; N5-C6-N7-C8 -73°; C6-N7-C8-C9 -82°; C9-C10-N11-H36 74° | 6.7 |
| 5 | C1-N2-C3-C4 146°; C4-N5-C6-N7 154°; N5-C6-N7-C8 173°; C6-N7-C8-C9 -84°; C9-C10-N11-H36 -75° | 11.7 |